Calculated positions (Å), relaxed molecules. Atoms in no particular order

Positions:
H1 0.31 -0.28 0.18
C2 -1.30 3.19 -1.45
H3 -0.83 4.62 0.08
C4 -1.05 3.58 -0.13
C5 3.16 -2.94 -0.10
S6 -0.87 -1.67 3.25
C7 -1.61 0.92 -0.65
H8 -2.29 4.68 -2.63
H9 -0.33 -3.62 1.44
H10 4.13 -2.77 -0.53
H11 -1.86 0.68 2.57
C12 -1.58 1.84 -1.69
N13 0.16 -1.03 0.84
H14 -1.12 3.71 -3.52
C15 -1.34 1.32 0.66
H16 -0.57 4.96 -2.41
Cl17 3.86 -5.55 -0.05
C18 -0.68 -0.75 1.88
C19 -1.05 2.67 0.91
H20 -1.86 -0.12 -0.84
C21 1.52 -4.48 0.79
C22 0.64 -3.43 1.01
H23 2.58 -0.88 -0.10
N24 -1.38 0.41 1.73
C25 -1.32 4.19 -2.56
H26 -1.79 1.51 -2.69
C27 1.02 -2.13 0.69
H28 -0.83 2.98 1.92
C29 2.77 -4.23 0.23
C30 2.28 -1.90 0.14
H31 1.23 -5.49 1.03

Bonds of each atom but hydrogen, with their lengths:
C2: C4 1.40, C12 1.40, C25 1.49
C4: C2 1.40, H3 1.08, C19 1.38
C5: H10 1.07, C29 1.39, C30 1.38
S6: C18 1.66
C7: C12 1.39, C15 1.40, H20 1.09
C12: C2 1.40, C7 1.39, H26 1.07
N13: H1 1.01, C18 1.37, C27 1.40
C15: C7 1.40, C19 1.40, N24 1.41
Cl17: C29 1.73
C18: S6 1.66, N13 1.37, N24 1.36
C19: C4 1.38, C15 1.40, H28 1.08
C21: C22 1.39, C29 1.39, H31 1.08
C22: H9 1.08, C21 1.39, C27 1.39
N24: H11 1.00, C15 1.41, C18 1.36
C25: C2 1.49, H8 1.09, H14 1.09, H16 1.09
C27: N13 1.40, C22 1.39, C30 1.39
C29: C5 1.39, Cl17 1.73, C21 1.39
C30: C5 1.38, H23 1.09, C27 1.39

Double bond: S6=C18
Aromatic bonds: C2:C4, C2:C12, C4:C19, C5:C29, C5:C30, C7:C12, C7:C15, C15:C19, C21:C22, C21:C29, C22:C27, C27:C30

SMILES: Cc1ccc(NC(=S)Nc2ccc(Cl)cc2)cc1

Atoms in the order of the SMILES: C25, C2, C12, C7, C15, N24, C18, S6, N13, C27, C30, C5, C29, Cl17, C21, C22, C19, C4


Positions:
H1 1.49 2.15 0.05
H2 1.78 0.90 1.27
C3 0.28 2.27 1.75
C4 0.10 0.58 -0.06
H5 -1.84 -0.27 -1.51
H6 0.76 -3.36 -2.74
N7 -0.31 2.87 2.54
H8 -1.13 0.39 -2.99
O9 -0.56 -0.42 0.55
N10 -0.02 0.81 -1.29
C11 -0.25 -1.38 -2.31
C12 -0.90 -0.09 -2.04
C13 -0.22 -0.79 1.89
H14 -0.87 -1.63 2.13
C15 1.01 1.48 0.75
C16 0.29 -2.43 -2.53
H17 -0.42 0.02 2.59
H18 0.82 -1.10 1.96

Bonds of each atom but hydrogen, with their lengths:
C3: N7 1.15, C15 1.47
C4: O9 1.34, N10 1.26, C15 1.51
N7: C3 1.15
O9: C4 1.34, C13 1.43
N10: C4 1.26, C12 1.47
C11: C12 1.47, C16 1.20
C12: H5 1.09, H8 1.09, N10 1.47, C11 1.47
C13: O9 1.43, H14 1.09, H17 1.09, H18 1.09
C15: H1 1.08, H2 1.10, C3 1.47, C4 1.51
C16: H6 1.06, C11 1.20

Double bond: C4=N10
Triple bonds: C3#N7, C11#C16

SMILES: C#CC/N=C(/CC#N)OC

Atoms in the order of the SMILES: C16, C11, C12, N10, C4, C15, C3, N7, O9, C13


Positions:
C1 0.90 2.95 -0.22
C2 0.71 -1.04 0.01
H3 -1.36 -3.05 3.28
H4 -1.25 -4.06 1.81
H5 1.10 -1.29 -0.98
H6 -2.39 -2.71 1.87
H7 -1.10 1.84 -1.79
H8 1.58 2.99 0.63
H9 1.84 1.26 -1.18
O10 -1.05 -2.63 -0.35
H11 -0.68 0.74 0.81
C12 -1.42 -3.06 2.20
B13 0.22 0.46 0.08
H14 -0.09 3.26 0.12
O15 -0.39 -2.17 1.75
C16 -0.09 1.55 -2.07
H17 -0.14 0.57 -2.55
C18 -0.32 -2.04 0.41
C19 0.84 1.55 -0.83
H20 1.25 3.68 -0.95
H21 0.27 2.27 -2.80
H22 1.55 -1.07 0.72

Bonds of each atom but hydrogen, with their lengths:
C1: H8 1.09, H14 1.09, C19 1.53, H20 1.09
C2: H5 1.09, B13 1.58, C18 1.49, H22 1.10
O10: C18 1.21
C12: H3 1.08, H4 1.09, H6 1.08, O15 1.43
B13: C2 1.58, H11 1.19, C19 1.55
O15: C12 1.43, C18 1.35
C16: H7 1.09, H17 1.09, C19 1.55, H21 1.09
C18: C2 1.49, O10 1.21, O15 1.35
C19: C1 1.53, H9 1.10, B13 1.55, C16 1.55

Double bond: O10=C18

SMILES: COC(=O)CBC(C)C

Atoms in the order of the SMILES: C12, O15, C18, O10, C2, B13, C19, C1, C16


Positions:
H1 0.13 2.45 1.46
H2 0.19 1.05 -0.67
F3 -0.20 0.06 -2.97
H4 -0.18 -1.92 -2.84
H5 -0.41 -0.54 1.86
C6 -0.45 0.38 1.26
H7 -1.45 -0.87 -0.95
C8 -0.37 -0.97 -0.88
H9 1.31 -0.07 0.09
C10 0.25 0.14 -0.07
Br11 -0.09 -2.71 -0.05
H12 1.22 1.32 2.26
C13 0.18 -1.06 -2.29
H14 -1.51 0.58 1.08
H15 -0.34 1.70 2.98
F16 1.53 -1.08 -2.29
C17 0.18 1.53 2.04

Bonds of each atom but hydrogen, with their lengths:
F3: C13 1.36
C6: H5 1.10, C10 1.52, H14 1.09, C17 1.53
C8: H7 1.09, C10 1.51, Br11 1.95, C13 1.52
C10: H2 1.09, C6 1.52, C8 1.51, H9 1.09
Br11: C8 1.95
C13: F3 1.36, H4 1.08, C8 1.52, F16 1.35
F16: C13 1.35
C17: H1 1.09, C6 1.53, H12 1.08, H15 1.09

SMILES: CCC[C@H](Br)C(F)F

Atoms in the order of the SMILES: C17, C6, C10, C8, Br11, C13, F3, F16


Positions:
F1 -1.39 -0.22 -5.49
F2 -2.18 1.50 -4.46
C3 -1.28 -0.22 -3.13
H4 -0.15 -1.78 -4.08
C5 -0.36 -1.26 -3.16
F6 -3.25 -0.36 -4.41
C7 0.81 -0.70 1.57
C8 2.08 0.23 3.80
C9 0.75 -1.40 0.42
H10 -2.28 1.24 -1.92
H11 -0.18 2.85 3.98
C12 -2.02 0.17 -4.38
S13 1.58 -1.33 3.00
C14 -1.56 0.44 -1.94
H15 2.64 -0.10 4.68
H16 1.28 -2.35 0.35
C17 0.28 -1.64 -1.98
H18 0.34 0.26 1.68
H19 1.00 -2.44 -2.00
H20 0.23 0.64 4.91
H21 -1.16 0.56 0.15
C22 0.91 1.07 4.19
C23 -0.91 0.06 -0.77
H24 1.35 2.72 2.95
C25 0.03 -0.98 -0.78
H26 2.76 0.77 3.14
C27 0.68 2.27 3.68

Bonds of each atom but hydrogen, with their lengths:
F1: C12 1.33
F2: C12 1.34
C3: C5 1.39, C12 1.50, C14 1.39
C5: C3 1.39, H4 1.08, C17 1.40
F6: C12 1.34
C7: C9 1.35, S13 1.74, H18 1.07
C8: S13 1.82, H15 1.09, C22 1.49, H26 1.09
C9: C7 1.35, H16 1.09, C25 1.46
C12: F1 1.33, F2 1.34, C3 1.50, F6 1.34
S13: C7 1.74, C8 1.82
C14: C3 1.39, H10 1.08, C23 1.39
C17: C5 1.40, H19 1.08, C25 1.39
C22: C8 1.49, H20 1.08, C27 1.32
C23: C14 1.39, H21 1.08, C25 1.40
C25: C9 1.46, C17 1.39, C23 1.40
C27: H11 1.08, C22 1.32, H24 1.09

Double bonds: C7=C9, C22=C27
Aromatic bonds: C3:C5, C3:C14, C5:C17, C14:C23, C17:C25, C23:C25

SMILES: C=CCS/C=C/c1ccc(C(F)(F)F)cc1

Atoms in the order of the SMILES: C27, C22, C8, S13, C7, C9, C25, C17, C5, C3, C12, F1, F2, F6, C14, C23


Positions:
H1 -1.00 1.51 1.00
N2 -0.42 0.00 -1.57
H3 -1.42 -0.09 -1.63
O4 1.32 0.63 -0.28
Cl5 0.19 1.56 -3.66
H6 0.03 -2.39 2.48
C7 0.13 0.38 -0.39
H8 -1.78 -0.02 0.58
O9 0.17 -1.75 1.78
H10 1.66 0.60 1.52
H11 1.39 -0.12 -2.53
O12 1.28 0.44 2.41
C13 -0.82 0.46 0.78
H14 0.00 -0.77 -3.45
C15 0.34 0.01 -2.77
O16 -0.95 -0.19 3.47
P17 -0.11 -0.26 2.28

Bonds of each atom but hydrogen, with their lengths:
N2: H3 1.01, C7 1.36, C15 1.42
O4: C7 1.22
Cl5: C15 1.79
C7: N2 1.36, O4 1.22, C13 1.51
O9: H6 0.96, P17 1.60
O12: H10 0.98, P17 1.56
C13: H1 1.09, C7 1.51, H8 1.09, P17 1.81
C15: N2 1.42, Cl5 1.79, H11 1.08, H14 1.09
O16: P17 1.46
P17: O9 1.60, O12 1.56, C13 1.81, O16 1.46

Double bonds: O4=C7, O16=P17

SMILES: O=C(CP(=O)(O)O)NCCl

Atoms in the order of the SMILES: O4, C7, C13, P17, O16, O12, O9, N2, C15, Cl5